## Conformers, calculated (gas phase, atoms numbered as in the SMILES, hydrogens last, machine-learned potential, ±0.4 kJ/mol)

### Clc1nn[nH]c1C[C@@H]1CC[C@@H]2SCC[C@H]12

| conformer | shape | relative energy (kJ/mol) |
| --- | --- | --- |
| 1 | N5-C6-C7-C8 55°; C6-C7-C8-C9 179° | 0.0 |
| 2 | N5-C6-C7-C8 95°; C6-C7-C8-C9 -64° | 1.8 |
| 3 | N5-C6-C7-C8 -67°; C6-C7-C8-C9 55° | 6.8 |

### Clc1nn[nH]c1C[C@@H]1CC[C@H]2SCC[C@@H]12

| conformer | shape | relative energy (kJ/mol) |
| --- | --- | --- |
| 1 | N5-C6-C7-C8 -97°; C6-C7-C8-C9 -179° | 0.0 |
| 2 | N5-C6-C7-C8 102°; C6-C7-C8-C9 -68° | 0.4 |
| 3 | N5-C6-C7-C8 -85°; C6-C7-C8-C9 60° | 0.5 |
| 4 | N5-C6-C7-C8 -77°; C6-C7-C8-C9 -62° | 1.8 |
| 5 | N5-C6-C7-C8 75°; C6-C7-C8-C9 179° | 2.3 |

### Clc1nn[nH]c1C[C@@H]1CC[C@H]2SCC[C@H]12

| conformer | shape | relative energy (kJ/mol) |
| --- | --- | --- |
| 1 | N5-C6-C7-C8 54°; C6-C7-C8-C9 -173° | 0.0 |
| 2 | N5-C6-C7-C8 -72°; C6-C7-C8-C9 -61° | 1.2 |
| 3 | N5-C6-C7-C8 -122°; C6-C7-C8-C9 -174° | 3.1 |
| 4 | N5-C6-C7-C8 -66°; C6-C7-C8-C9 59° | 8.1 |

### COC(=O)ONc1nc(C(N)=O)ns1

| conformer | shape | relative energy (kJ/mol) |
| --- | --- | --- |
| 1 | C1-O2-C3-O4 1°; O2-C3-O5-N6 -176°; C3-O5-N6-C7 92°; O5-N6-C7-N8 -164°; N8-C9-C10-N11 179° | 0.0 |
| 2 | C1-O2-C3-O4 -1°; O2-C3-O5-N6 176°; C3-O5-N6-C7 -91°; O5-N6-C7-N8 165°; N8-C9-C10-N11 1° | 0.8 |
| 3 | C1-O2-C3-O4 1°; O2-C3-O5-N6 -172°; C3-O5-N6-C7 151°; O5-N6-C7-N8 157°; N8-C9-C10-N11 178° | 6.7 |
| 4 | C1-O2-C3-O4 -1°; O2-C3-O5-N6 179°; C3-O5-N6-C7 118°; O5-N6-C7-N8 157°; N8-C9-C10-N11 178° | 6.9 |

### CS(=O)(=O)c1cnc(C(=O)O)nc1

| conformer | shape | relative energy (kJ/mol) |
| --- | --- | --- |
| 1 | C1-S2-C5-C6 84°; N7-C8-C9-O10 -2°; C8-C9-O11-H18 0°; hydrogen bond O11-H···N12 2.00 Å | 0.0 |
| 2 | C1-S2-C5-C6 -91°; N7-C8-C9-O10 179°; C8-C9-O11-H18 -180° | 7.8 |

### C#C[C@@H]1CC[C@@H](N(C)c2nnno2)[C@H](CCO)N1C(=O)OC

| conformer | shape | relative energy (kJ/mol) |
| --- | --- | --- |
| 1 | C5-C6-N7-C8 106°; C6-N7-C9-N10 4°; C6-C14-C15-C16 -179°; C14-C15-C16-O17 -180°; C15-C16-O17-H38 -68° | 0.0 |
| 2 | C5-C6-N7-C8 56°; C6-N7-C9-N10 9°; C6-C14-C15-C16 169°; C14-C15-C16-O17 -63°; C15-C16-O17-H38 -64° | 1.9 |
| 3 | C5-C6-N7-C8 39°; C6-N7-C9-N10 6°; C6-C14-C15-C16 -179°; C14-C15-C16-O17 179°; C15-C16-O17-H38 -66° | 6.8 |
| 4 | C5-C6-N7-C8 -99°; C6-N7-C9-N10 7°; C6-C14-C15-C16 175°; C14-C15-C16-O17 -178°; C15-C16-O17-H38 -178° | 10.3 |